Bond dissociation enthalpies (calculated, isolated molecules, 298.15 K, ±2 kJ/mol):

CSCCC(C)C(C)C:

{"bond": "C-S", "radicals_formed": "C[S] + [CH2]CC(C)C(C)C", "bond_dissociation_enthalpy_kj_per_mol": 304.6}
{"bond": "C-S", "radicals_formed": "methyl radical, [CH3] + CC(C)C(C)CC[S]", "bond_dissociation_enthalpy_kj_per_mol": 306.2}
{"bond": "C-C", "radicals_formed": "[CH2]SC + [CH2]C(C)C(C)C", "bond_dissociation_enthalpy_kj_per_mol": 338.4}
{"bond": "C-C", "radicals_formed": "C[CH]CCSC + isopropyl radical, C[CH]C", "bond_dissociation_enthalpy_kj_per_mol": 353.4}
{"bond": "C-C", "radicals_formed": "[CH2]CSC + C[CH]C(C)C", "bond_dissociation_enthalpy_kj_per_mol": 357.4}
{"bond": "C-C", "radicals_formed": "C[CH]C(C)CCSC + methyl radical, [CH3]", "bond_dissociation_enthalpy_kj_per_mol": 363.7}
{"bond": "C-C", "radicals_formed": "CSCC[CH]C(C)C + methyl radical, [CH3]", "bond_dissociation_enthalpy_kj_per_mol": 364.0}
{"bond": "C-H", "radicals_formed": "CS[CH]CC(C)C(C)C + hydrogen atom, [H]", "bond_dissociation_enthalpy_kj_per_mol": 384.9}
{"bond": "C-H", "radicals_formed": "[CH2]SCCC(C)C(C)C + hydrogen atom, [H]", "bond_dissociation_enthalpy_kj_per_mol": 391.2}
{"bond": "C-H", "radicals_formed": "CSCCC(C)[C](C)C + hydrogen atom, [H]", "bond_dissociation_enthalpy_kj_per_mol": 400.1}
{"bond": "C-H", "radicals_formed": "CSCC[C](C)C(C)C + hydrogen atom, [H]", "bond_dissociation_enthalpy_kj_per_mol": 403.9}
{"bond": "C-H", "radicals_formed": "CSC[CH]C(C)C(C)C + hydrogen atom, [H]", "bond_dissociation_enthalpy_kj_per_mol": 404.0}
{"bond": "C-H", "radicals_formed": "[CH2]C(CCSC)C(C)C + hydrogen atom, [H]", "bond_dissociation_enthalpy_kj_per_mol": 422.2}
{"bond": "C-H", "radicals_formed": "[CH2]C(C)C(C)CCSC + hydrogen atom, [H]", "bond_dissociation_enthalpy_kj_per_mol": 422.5}

CSCCC(C)C(F)(F)F:

{"bond": "C-S", "radicals_formed": "C[S] + [CH2]CC(C)C(F)(F)F", "bond_dissociation_enthalpy_kj_per_mol": 305.8}
{"bond": "C-S", "radicals_formed": "methyl radical, [CH3] + CC(CC[S])C(F)(F)F", "bond_dissociation_enthalpy_kj_per_mol": 309.4}
{"bond": "C-C", "radicals_formed": "[CH2]SC + [CH2]C(C)C(F)(F)F", "bond_dissociation_enthalpy_kj_per_mol": 346.0}
{"bond": "C-C", "radicals_formed": "[CH2]CSC + C[CH]C(F)(F)F", "bond_dissociation_enthalpy_kj_per_mol": 374.6}
{"bond": "C-C", "radicals_formed": "CSCC[CH]C(F)(F)F + methyl radical, [CH3]", "bond_dissociation_enthalpy_kj_per_mol": 382.4}
{"bond": "C-H", "radicals_formed": "CS[CH]CC(C)C(F)(F)F + hydrogen atom, [H]", "bond_dissociation_enthalpy_kj_per_mol": 388.2}
{"bond": "C-H", "radicals_formed": "[CH2]SCCC(C)C(F)(F)F + hydrogen atom, [H]", "bond_dissociation_enthalpy_kj_per_mol": 392.5}
{"bond": "C-H", "radicals_formed": "CSC[CH]C(C)C(F)(F)F + hydrogen atom, [H]", "bond_dissociation_enthalpy_kj_per_mol": 411.4}
{"bond": "C-H", "radicals_formed": "CSCC[C](C)C(F)(F)F + hydrogen atom, [H]", "bond_dissociation_enthalpy_kj_per_mol": 416.0}
{"bond": "C-C", "radicals_formed": "C[CH]CCSC + F[C](F)F", "bond_dissociation_enthalpy_kj_per_mol": 420.5}
{"bond": "C-H", "radicals_formed": "[CH2]C(CCSC)C(F)(F)F + hydrogen atom, [H]", "bond_dissociation_enthalpy_kj_per_mol": 429.2}
{"bond": "C-F", "radicals_formed": "CSCCC(C)[C](F)F + fluorine atom, [F]", "bond_dissociation_enthalpy_kj_per_mol": 535.6}

CSCCC(C)C1CC1:

{"bond": "C-S", "radicals_formed": "C[S] + [CH2]CC(C)C1CC1", "bond_dissociation_enthalpy_kj_per_mol": 304.7}
{"bond": "C-S", "radicals_formed": "methyl radical, [CH3] + CC(CC[S])C1CC1", "bond_dissociation_enthalpy_kj_per_mol": 304.9}
{"bond": "C-C", "radicals_formed": "[CH2]SC + [CH2]C(C)C1CC1", "bond_dissociation_enthalpy_kj_per_mol": 342.4}
{"bond": "C-C", "radicals_formed": "[CH2]CSC + C[CH]C1CC1", "bond_dissociation_enthalpy_kj_per_mol": 358.1}
{"bond": "C-C", "radicals_formed": "CSCC[CH]C1CC1 + methyl radical, [CH3]", "bond_dissociation_enthalpy_kj_per_mol": 363.4}
{"bond": "C-H", "radicals_formed": "CS[CH]CC(C)C1CC1 + hydrogen atom, [H]", "bond_dissociation_enthalpy_kj_per_mol": 386.8}
{"bond": "C-H", "radicals_formed": "[CH2]SCCC(C)C1CC1 + hydrogen atom, [H]", "bond_dissociation_enthalpy_kj_per_mol": 390.7}
{"bond": "C-H", "radicals_formed": "CSCC[C](C)C1CC1 + hydrogen atom, [H]", "bond_dissociation_enthalpy_kj_per_mol": 401.2}
{"bond": "C-H", "radicals_formed": "CSC[CH]C(C)C1CC1 + hydrogen atom, [H]", "bond_dissociation_enthalpy_kj_per_mol": 407.7}
{"bond": "C-C", "radicals_formed": "C[CH]CCSC + [CH]1CC1", "bond_dissociation_enthalpy_kj_per_mol": 408.3}
{"bond": "C-H", "radicals_formed": "[CH2]C(CCSC)C1CC1 + hydrogen atom, [H]", "bond_dissociation_enthalpy_kj_per_mol": 427.0}
{"bond": "C-H", "radicals_formed": "CSCCC(C)[C]1CC1 + hydrogen atom, [H]", "bond_dissociation_enthalpy_kj_per_mol": 444.9}
{"bond": "C-H", "radicals_formed": "CSCCC(C)C1[CH]C1 + hydrogen atom, [H]", "bond_dissociation_enthalpy_kj_per_mol": 455.1}

CSCCC(C)C=O:

{"bond": "C-S", "radicals_formed": "methyl radical, [CH3] + CC(C=O)CC[S]", "bond_dissociation_enthalpy_kj_per_mol": 308.4}
{"bond": "C-S", "radicals_formed": "C[S] + [CH2]CC(C)C=O", "bond_dissociation_enthalpy_kj_per_mol": 310.4}
{"bond": "C-C", "radicals_formed": "[CH2]CSC + C[CH]C=O", "bond_dissociation_enthalpy_kj_per_mol": 329.0}
{"bond": "C-C", "radicals_formed": "CSCC[CH]C=O + methyl radical, [CH3]", "bond_dissociation_enthalpy_kj_per_mol": 337.7}
{"bond": "C-C", "radicals_formed": "[CH2]SC + [CH2]C(C)C=O", "bond_dissociation_enthalpy_kj_per_mol": 346.5}
{"bond": "C-C", "radicals_formed": "C[CH]CCSC + formyl radical, [CH]=O", "bond_dissociation_enthalpy_kj_per_mol": 348.2}
{"bond": "C-H", "radicals_formed": "CSCC[C](C)C=O + hydrogen atom, [H]", "bond_dissociation_enthalpy_kj_per_mol": 359.5}
{"bond": "C-H", "radicals_formed": "CSCCC(C)[C]=O + hydrogen atom, [H]", "bond_dissociation_enthalpy_kj_per_mol": 376.5}
{"bond": "C-H", "radicals_formed": "CS[CH]CC(C)C=O + hydrogen atom, [H]", "bond_dissociation_enthalpy_kj_per_mol": 390.7}
{"bond": "C-H", "radicals_formed": "[CH2]SCCC(C)C=O + hydrogen atom, [H]", "bond_dissociation_enthalpy_kj_per_mol": 394.6}
{"bond": "C-H", "radicals_formed": "CSC[CH]C(C)C=O + hydrogen atom, [H]", "bond_dissociation_enthalpy_kj_per_mol": 411.7}
{"bond": "C-H", "radicals_formed": "[CH2]C(C=O)CCSC + hydrogen atom, [H]", "bond_dissociation_enthalpy_kj_per_mol": 424.7}

CSCCC(C)N:

{"bond": "C-S", "radicals_formed": "C[S] + [CH2]CC(C)N", "bond_dissociation_enthalpy_kj_per_mol": 304.0}
{"bond": "C-S", "radicals_formed": "methyl radical, [CH3] + CC(N)CC[S]", "bond_dissociation_enthalpy_kj_per_mol": 306.0}
{"bond": "C-C", "radicals_formed": "[CH2]CSC + C[CH]N", "bond_dissociation_enthalpy_kj_per_mol": 343.1}
{"bond": "C-C", "radicals_formed": "[CH2]SC + [CH2]C(C)N", "bond_dissociation_enthalpy_kj_per_mol": 345.3}
{"bond": "C-C", "radicals_formed": "CSCC[CH]N + methyl radical, [CH3]", "bond_dissociation_enthalpy_kj_per_mol": 349.4}
{"bond": "C-N", "radicals_formed": "C[CH]CCSC + amino radical, [NH2]", "bond_dissociation_enthalpy_kj_per_mol": 361.9}
{"bond": "C-H", "radicals_formed": "CSCC[C](C)N + hydrogen atom, [H]", "bond_dissociation_enthalpy_kj_per_mol": 380.8}
{"bond": "C-H", "radicals_formed": "CS[CH]CC(C)N + hydrogen atom, [H]", "bond_dissociation_enthalpy_kj_per_mol": 385.7}
{"bond": "C-H", "radicals_formed": "[CH2]SCCC(C)N + hydrogen atom, [H]", "bond_dissociation_enthalpy_kj_per_mol": 391.1}
{"bond": "C-H", "radicals_formed": "CSC[CH]C(C)N + hydrogen atom, [H]", "bond_dissociation_enthalpy_kj_per_mol": 409.8}
{"bond": "N-H", "radicals_formed": "CSCCC(C)[NH] + hydrogen atom, [H]", "bond_dissociation_enthalpy_kj_per_mol": 419.3}
{"bond": "C-H", "radicals_formed": "[CH2]C(N)CCSC + hydrogen atom, [H]", "bond_dissociation_enthalpy_kj_per_mol": 426.9}

CSCCC(C)N(C)C:

{"bond": "C-S", "radicals_formed": "methyl radical, [CH3] + CC(CC[S])N(C)C", "bond_dissociation_enthalpy_kj_per_mol": 288.9}
{"bond": "C-S", "radicals_formed": "C[S] + [CH2]CC(C)N(C)C", "bond_dissociation_enthalpy_kj_per_mol": 304.7}
{"bond": "C-N", "radicals_formed": "C[N]C(C)CCSC + methyl radical, [CH3]", "bond_dissociation_enthalpy_kj_per_mol": 318.2}
{"bond": "C-N", "radicals_formed": "C[CH]CCSC + C[N]C", "bond_dissociation_enthalpy_kj_per_mol": 324.0}
{"bond": "C-C", "radicals_formed": "[CH2]CSC + C[CH]N(C)C", "bond_dissociation_enthalpy_kj_per_mol": 332.9}
{"bond": "C-C", "radicals_formed": "CSCC[CH]N(C)C + methyl radical, [CH3]", "bond_dissociation_enthalpy_kj_per_mol": 336.6}
{"bond": "C-C", "radicals_formed": "[CH2]SC + [CH2]C(C)N(C)C", "bond_dissociation_enthalpy_kj_per_mol": 341.4}
{"bond": "C-H", "radicals_formed": "[CH2]N(C)C(C)CCSC + hydrogen atom, [H]", "bond_dissociation_enthalpy_kj_per_mol": 380.9}
{"bond": "C-H", "radicals_formed": "CSCC[C](C)N(C)C + hydrogen atom, [H]", "bond_dissociation_enthalpy_kj_per_mol": 382.1}
{"bond": "C-H", "radicals_formed": "[CH2]SCCC(C)N(C)C + hydrogen atom, [H]", "bond_dissociation_enthalpy_kj_per_mol": 386.7}
{"bond": "C-H", "radicals_formed": "CS[CH]CC(C)N(C)C + hydrogen atom, [H]", "bond_dissociation_enthalpy_kj_per_mol": 388.5}
{"bond": "C-H", "radicals_formed": "CSC[CH]C(C)N(C)C + hydrogen atom, [H]", "bond_dissociation_enthalpy_kj_per_mol": 411.8}
{"bond": "C-H", "radicals_formed": "[CH2]C(CCSC)N(C)C + hydrogen atom, [H]", "bond_dissociation_enthalpy_kj_per_mol": 423.2}

CSCCC(C)NC(C)=O:

{"bond": "C-S", "radicals_formed": "C[S] + [CH2]CC(C)NC(C)=O", "bond_dissociation_enthalpy_kj_per_mol": 306.2}
{"bond": "C-S", "radicals_formed": "methyl radical, [CH3] + CC(=O)NC(C)CC[S]", "bond_dissociation_enthalpy_kj_per_mol": 306.3}
{"bond": "C-C", "radicals_formed": "[CH2]SC + [CH2]C(C)NC(C)=O", "bond_dissociation_enthalpy_kj_per_mol": 345.7}
{"bond": "C-C", "radicals_formed": "CSCC[CH]NC(C)=O + methyl radical, [CH3]", "bond_dissociation_enthalpy_kj_per_mol": 346.6}
{"bond": "C-C", "radicals_formed": "[CH2]CSC + C[CH]NC(C)=O", "bond_dissociation_enthalpy_kj_per_mol": 347.3}
{"bond": "C-C", "radicals_formed": "CSCCC(C)N[C]=O + methyl radical, [CH3]", "bond_dissociation_enthalpy_kj_per_mol": 369.0}
{"bond": "C-H", "radicals_formed": "CS[CH]CC(C)NC(C)=O + hydrogen atom, [H]", "bond_dissociation_enthalpy_kj_per_mol": 382.2}
{"bond": "C-H", "radicals_formed": "CSCC[C](C)NC(C)=O + hydrogen atom, [H]", "bond_dissociation_enthalpy_kj_per_mol": 393.7}
{"bond": "C-H", "radicals_formed": "[CH2]SCCC(C)NC(C)=O + hydrogen atom, [H]", "bond_dissociation_enthalpy_kj_per_mol": 393.9}
{"bond": "C-N", "radicals_formed": "C[CH]CCSC + CC([NH])=O", "bond_dissociation_enthalpy_kj_per_mol": 403.4}
{"bond": "C-N", "radicals_formed": "CSCCC(C)[NH] + acetyl radical, C[C]=O", "bond_dissociation_enthalpy_kj_per_mol": 404.1}
{"bond": "C-H", "radicals_formed": "CSC[CH]C(C)NC(C)=O + hydrogen atom, [H]", "bond_dissociation_enthalpy_kj_per_mol": 409.8}
{"bond": "C-H", "radicals_formed": "[CH2]C(=O)NC(C)CCSC + hydrogen atom, [H]", "bond_dissociation_enthalpy_kj_per_mol": 411.3}
{"bond": "C-H", "radicals_formed": "[CH2]C(CCSC)NC(C)=O + hydrogen atom, [H]", "bond_dissociation_enthalpy_kj_per_mol": 426.5}
{"bond": "N-H", "radicals_formed": "CSCCC(C)[N]C(C)=O + hydrogen atom, [H]", "bond_dissociation_enthalpy_kj_per_mol": 449.4}

CSCCC(C)O:

{"bond": "C-S", "radicals_formed": "C[S] + [CH2]CC(C)O", "bond_dissociation_enthalpy_kj_per_mol": 308.1}
{"bond": "C-S", "radicals_formed": "methyl radical, [CH3] + CC(O)CC[S]", "bond_dissociation_enthalpy_kj_per_mol": 313.0}
{"bond": "C-C", "radicals_formed": "[CH2]SC + [CH2]C(C)O", "bond_dissociation_enthalpy_kj_per_mol": 350.5}
{"bond": "C-C", "radicals_formed": "CSCC[CH]O + methyl radical, [CH3]", "bond_dissociation_enthalpy_kj_per_mol": 361.5}
{"bond": "C-C", "radicals_formed": "[CH2]CSC + C[CH]O", "bond_dissociation_enthalpy_kj_per_mol": 363.7}
{"bond": "C-H", "radicals_formed": "CS[CH]CC(C)O + hydrogen atom, [H]", "bond_dissociation_enthalpy_kj_per_mol": 387.4}
{"bond": "C-H", "radicals_formed": "CSCC[C](C)O + hydrogen atom, [H]", "bond_dissociation_enthalpy_kj_per_mol": 393.9}
{"bond": "C-H", "radicals_formed": "[CH2]SCCC(C)O + hydrogen atom, [H]", "bond_dissociation_enthalpy_kj_per_mol": 396.2}
{"bond": "C-O", "radicals_formed": "C[CH]CCSC + hydroxyl radical, [OH]", "bond_dissociation_enthalpy_kj_per_mol": 406.7}
{"bond": "C-H", "radicals_formed": "CSC[CH]C(C)O + hydrogen atom, [H]", "bond_dissociation_enthalpy_kj_per_mol": 414.4}
{"bond": "C-H", "radicals_formed": "[CH2]C(O)CCSC + hydrogen atom, [H]", "bond_dissociation_enthalpy_kj_per_mol": 429.5}
{"bond": "O-H", "radicals_formed": "CSCCC(C)[O] + hydrogen atom, [H]", "bond_dissociation_enthalpy_kj_per_mol": 443.4}